Geometry, calculated (isolated molecules, Å, at the energy minimum)

**CC(=O)O/C=C/[C@H](C=O)c1cccs1, C10H10O3S**

24
CC(=O)O/C=C/[C@H](C=O)c1cccs1 C10H10O3S
C -1.353 0.607 -0.207
O -1.629 -1.702 -0.390
H -1.148 2.365 0.975
H -1.526 -4.958 -0.655
C -2.023 -3.995 -0.670
H -2.342 0.728 -0.629
C 0.808 1.655 0.600
H 1.828 1.277 -1.262
O -1.098 2.677 -2.063
H 3.620 1.328 2.693
H -2.416 -3.782 -1.661
H -2.860 -3.997 0.025
C 3.092 1.225 0.558
C 1.893 1.379 -0.189
C -1.051 -2.929 -0.269
H -0.114 3.825 -0.734
O 0.073 -3.103 0.113
C 2.894 1.391 1.900
C -0.856 -0.612 -0.042
S 1.257 1.732 2.255
C -0.613 2.871 -0.978
H 0.122 -0.844 0.348
C -0.613 1.860 0.160
H 4.054 1.002 0.123

Rotational constants (GHz): 0.804, 0.374, 0.291

**C=CCNC(=O)N[SiH3], C4H10N2OSi**

18
C=CCNC(=O)N[SiH3] C4H10N2OSi
H -1.615 -3.559 -1.310
H 2.210 1.363 -0.652
H 2.105 -0.230 0.107
H -3.631 -2.262 -1.512
C 1.315 1.365 1.287
C 1.587 0.716 -0.035
N 0.369 0.410 -0.768
C 1.763 2.574 1.619
Si -2.363 -2.414 -0.772
H 1.552 3.013 2.583
C -0.297 -0.754 -0.496
O 0.171 -1.651 0.190
N -1.542 -0.903 -1.058
H 2.368 3.153 0.931
H -2.643 -2.605 0.657
H -0.190 1.197 -1.053
H -1.873 -0.204 -1.700
H 0.713 0.791 1.982

Rotational constants (GHz): 5.430, 0.679, 0.671

**C[C@]12CCCC[C@@]1(C(F)F)c1[nH]cnc12, C11H14F2N2**

29
C[C@]12CCCC[C@@]1(C(F)F)c1[nH]cnc12 C11H14F2N2
H -0.809 0.772 2.159
H -1.941 0.783 -2.094
C 1.050 0.557 -0.783
H -1.939 -1.054 1.151
H -1.559 -2.270 -0.052
H -0.883 2.472 -1.161
N 1.235 -1.243 -2.149
H -2.488 -0.864 -1.827
F 0.255 3.252 0.265
H -0.218 -2.551 2.024
H 0.771 1.517 2.046
H 3.116 1.121 -1.039
C -1.152 -1.405 0.477
C -0.872 -0.305 -0.540
C 0.414 -0.482 -1.347
C 0.817 -0.639 1.929
H 3.286 -0.868 -2.575
C 2.386 -0.604 -2.046
F -1.774 2.514 0.617
C -2.127 0.034 -1.326
H -2.917 0.396 -0.667
C 0.083 -1.826 1.268
H 0.763 -2.346 0.593
C -0.646 2.299 -0.114
C -0.081 0.928 0.162
N 2.355 0.488 -1.203
H 0.871 -0.780 3.009
H 1.847 -0.603 1.571
C 0.155 0.708 1.651

Rotational constants (GHz): 0.813, 0.592, 0.517